Enthalpies of isomers (calculated, gas phase, 298.15 K):

C18H30N4O (±0.3 kcal/mol):

isomer: relative enthalpy (kcal/mol)
CN[C@@H]1CCNC[C@@H]([C@@H](O)[C@H]2CCNc3cnccc3C2)CC1: 0.0
CN[C@@H]1CCNC[C@@H]([C@H](O)[C@@H]2CCNc3cnccc3C2)CC1: 3.6
CN[C@@H]1CCNC[C@@H]([C@@H](O)[C@@H]2CCNc3cnccc3C2)CC1: 3.6
CN[C@@H]1CCNC[C@@H]([C@H](O)[C@H]2CCNc3cnccc3C2)CC1: 6.2

C9H13NOS (±0.2 kcal/mol):

N#C[C@@]1(CO)[C@@H]2[C@H]1CCC[C@@H]2S: 0.0
N#C[C@@]1(CO)[C@@H]2[C@H](S)CCC[C@@H]21: 3.4
N#C[C@@]1(CO)[C@@H]2[C@@H](S)CCC[C@@H]21: 4.6

C8H10OS (±0.5 kcal/mol):

C#CC[C@@H]1CC[C@H](S)C1=O: 0.0
C#CCC(=O)SCC1CC1: 20.9
C#CCSC(=O)CC1CC1: 21.1
C=C[C@@H](C#CC)S/C=C\O: 25.7
C=C(/C=C/C#CC)[S@@](C)=O: 36.7
C#CCC(=C)/C=C/[S@@](C)=O: 42.5

C6H12Si (±0.3 kcal/mol):

[SiH3][C@@H]1[C@H]2CCC[C@@H]12: 0.0
C=C[C@@H]1CC[C@H]1[SiH3]: 16.6